Bond strengths of c1ccc(OC2=NCCO2)cc1 (computed, gas phase, 298.15 K, ±2 kJ/mol)

bond: radicals formed | bond dissociation enthalpy (kJ/mol)
- C-O: [c]1ccccc1 + [O]C1=NCCO1 | 338
- C-O: [O]c1ccccc1 + [C]1=NCCO1 | 365
- C-H: [CH]1COC(Oc2ccccc2)=N1 + [H] | 376
- C-H: [CH]1CN=C(Oc2ccccc2)O1 + [H] | 402
- C-H: [c]1cccc(OC2=NCCO2)c1 + [H] | 472
- C-H: [c]1ccc(OC2=NCCO2)cc1 + [H] | 474
- C-H: [c]1ccccc1OC1=NCCO1 + [H] | 481